Conformers (calculated, gas phase, atoms numbered as in the SMILES, hydrogens last, machine-learned potential, ±0.4 kJ/mol)

C=CC(C=C)N/C=C/[Si](C)(C)C:

conformer	shape	ΔE (kJ/mol)
1	C1-C2-C3-C4 120°; C2-C3-C4-C5 -15°; C2-C3-N6-C7 -78°; C3-N6-C7-C8 0°; C7-C8-Si9-C10 120°	0.00
2	C1-C2-C3-C4 121°; C2-C3-C4-C5 -12°; C2-C3-N6-C7 -72°; C3-N6-C7-C8 156°; C7-C8-Si9-C10 -121°	1.60
3	C1-C2-C3-C4 113°; C2-C3-C4-C5 134°; C2-C3-N6-C7 71°; C3-N6-C7-C8 13°; C7-C8-Si9-C10 -1°	2.59
4	C1-C2-C3-C4 119°; C2-C3-C4-C5 -123°; C2-C3-N6-C7 62°; C3-N6-C7-C8 150°; C7-C8-Si9-C10 -1°	3.08
5	C1-C2-C3-C4 120°; C2-C3-C4-C5 132°; C2-C3-N6-C7 69°; C3-N6-C7-C8 -150°; C7-C8-Si9-C10 1°	4.46

C=CC(C=C)N/C=C\[Si](C)(C)C:

conformer	shape	ΔE (kJ/mol)
1	C1-C2-C3-C4 -13°; C2-C3-C4-C5 121°; C2-C3-N6-C7 161°; C3-N6-C7-C8 158°; C7-C8-Si9-C10 -59°	0.00
2	C1-C2-C3-C4 123°; C2-C3-C4-C5 -13°; C2-C3-N6-C7 -73°; C3-N6-C7-C8 160°; C7-C8-Si9-C10 -155°	0.83
3	C1-C2-C3-C4 111°; C2-C3-C4-C5 107°; C2-C3-N6-C7 62°; C3-N6-C7-C8 153°; C7-C8-Si9-C10 60°	2.88
4	C1-C2-C3-C4 117°; C2-C3-C4-C5 -121°; C2-C3-N6-C7 64°; C3-N6-C7-C8 153°; C7-C8-Si9-C10 -14°	2.95
5	C1-C2-C3-C4 9°; C2-C3-C4-C5 -118°; C2-C3-N6-C7 169°; C3-N6-C7-C8 151°; C7-C8-Si9-C10 63°	3.10

C=CC(C=C)N/C=C/c1ccc(Cl)cc1:

conformer	shape	ΔE (kJ/mol)
1	C1-C2-C3-C4 118°; C2-C3-C4-C5 -15°; C2-C3-N6-C7 -74°; C3-N6-C7-C8 -3°; C7-C8-C9-C10 -161°	0.00
2	C1-C2-C3-C4 107°; C2-C3-C4-C5 -121°; C2-C3-N6-C7 76°; C3-N6-C7-C8 -11°; C7-C8-C9-C10 19°	2.21
3	C1-C2-C3-C4 119°; C2-C3-C4-C5 -121°; C2-C3-N6-C7 62°; C3-N6-C7-C8 147°; C7-C8-C9-C10 -14°	2.21
4	C1-C2-C3-C4 115°; C2-C3-C4-C5 106°; C2-C3-N6-C7 62°; C3-N6-C7-C8 145°; C7-C8-C9-C10 -17°	2.78
5	C1-C2-C3-C4 -120°; C2-C3-C4-C5 14°; C2-C3-N6-C7 69°; C3-N6-C7-C8 -159°; C7-C8-C9-C10 -18°	3.02

C=CC(C=C)N/C=C\c1ccc(Cl)cc1:

conformer	shape	ΔE (kJ/mol)
1	C1-C2-C3-C4 13°; C2-C3-C4-C5 -119°; C2-C3-N6-C7 -162°; C3-N6-C7-C8 -154°; C7-C8-C9-C10 -33°	0.00
2	C1-C2-C3-C4 118°; C2-C3-C4-C5 -122°; C2-C3-N6-C7 63°; C3-N6-C7-C8 154°; C7-C8-C9-C10 32°	1.36
3	C1-C2-C3-C4 116°; C2-C3-C4-C5 133°; C2-C3-N6-C7 65°; C3-N6-C7-C8 -153°; C7-C8-C9-C10 147°	2.75
4	C1-C2-C3-C4 125°; C2-C3-C4-C5 -8°; C2-C3-N6-C7 70°; C3-N6-C7-C8 -156°; C7-C8-C9-C10 147°	3.48
5	C1-C2-C3-C4 128°; C2-C3-C4-C5 -11°; C2-C3-N6-C7 -156°; C3-N6-C7-C8 -153°; C7-C8-C9-C10 -33°	5.00

C=CC(C=C)N/C=C/c1ccc(N)cc1:

conformer	shape	ΔE (kJ/mol)
1	C1-C2-C3-C4 -14°; C2-C3-C4-C5 119°; C2-C3-N6-C7 162°; C3-N6-C7-C8 -5°; C7-C8-C9-C10 22°	0.00
2	C1-C2-C3-C4 111°; C2-C3-C4-C5 133°; C2-C3-N6-C7 68°; C3-N6-C7-C8 13°; C7-C8-C9-C10 161°	2.13
3	C1-C2-C3-C4 122°; C2-C3-C4-C5 -106°; C2-C3-N6-C7 160°; C3-N6-C7-C8 15°; C7-C8-C9-C10 -163°	2.36
4	C1-C2-C3-C4 -121°; C2-C3-C4-C5 118°; C2-C3-N6-C7 -175°; C3-N6-C7-C8 149°; C7-C8-C9-C10 -164°	2.38
5	C1-C2-C3-C4 106°; C2-C3-C4-C5 114°; C2-C3-N6-C7 -176°; C3-N6-C7-C8 146°; C7-C8-C9-C10 8°	2.48

C=C[C@@H](C=O)N/C=C/C:

conformer	shape	ΔE (kJ/mol)
1	C1-C2-C3-C4 -118°; C2-C3-C4-O5 133°; C2-C3-N6-C7 87°; C3-N6-C7-C8 -19°	0.00
2	C1-C2-C3-C4 -100°; C2-C3-C4-O5 -91°; C2-C3-N6-C7 171°; C3-N6-C7-C8 11°	5.61
3	C1-C2-C3-C4 108°; C2-C3-C4-O5 131°; C2-C3-N6-C7 79°; C3-N6-C7-C8 145°	7.31
4	C1-C2-C3-C4 114°; C2-C3-C4-O5 -97°; C2-C3-N6-C7 169°; C3-N6-C7-C8 11°	7.83
5	C1-C2-C3-C4 -116°; C2-C3-C4-O5 133°; C2-C3-N6-C7 84°; C3-N6-C7-C8 147°	8.27